Computed electron affinities of radicals (gas phase, 298.15 K, machine-learned potential, ±0.5 kcal/mol):

{"radical": "[CH2]S(=O)(=O)C1COOO1", "anion": "[CH2-]S(=O)(=O)C1COOO1", "electron_affinity_kcal_per_mol": 62.8}